Vibrations of OC[C@@H]1C=CCCC1, C7H12O (calculated, gas phase, harmonic):

Frequencies (harmonic, cm-1): 79, 136, 228, 269, 294, 332, 391, 460, 474, 629, 694, 735, 806, 876, 898, 906, 966, 984, 1001, 1007, 1074, 1086, 1120, 1128, 1161, 1196, 1235, 1253, 1286, 1307, 1348, 1367, 1381, 1385, 1401, 1423, 1437, 1482, 1498, 1505, 1516, 1699, 2991, 3007, 3019, 3029, 3038, 3066, 3083, 3089, 3094, 3129, 3164, 3813
Zero-point energy: 112.9 kcal/mol
Entropy at 298.15 K (vibrations below 60 cm^-1 counted as 60): 361.5 J/(mol K)
Rotational constants (GHz): 3.579, 1.539, 1.317